**Deprotonation enthalpies (computed, gas phase, 298.15 K, ±0.6 kcal/mol)**

**C=CC(O)C(C)=O**

ion formed: atom | deprotonation enthalpy (kcal/mol)
C=C[C-](O)C(C)=O: C | 347.2
C=CC(O)C([CH2-])=O: C | 355.6
C=CC([O-])C(C)=O: O | 362.8

**CCc1cc(F)cc(S(C)(=O)=O)c1**

[CH2-]S(=O)(=O)c1cc(F)cc(CC)c1: C | 360.4

**CN(CC=O)C(=O)CC(F)(F)F**

CN([CH-]C=O)C(=O)CC(F)(F)F: C | 339.1
CN(CC=O)C(=O)[CH-]C(F)(F)F: C | 349.7

**CSC1(CCO)CCC1OCCO**

CSC1(CCO)CCC1OCC[O-]: O | 354.7
CSC1(CC[O-])CCC1OCCO: O | 366.5

**OB(O)CC(O)C(O)Cc1ccccc1**

[O-]B(O)CC(O)C(O)Cc1ccccc1: O | 339.0
[O-]C(Cc1ccccc1)C(O)CB(O)O: O | 349.7

**CC(CCO)CCCN**

CC(CC[O-])CCCN: O | 365.5

**CC(C)(C)c1cc(C(=O)O)cc(C(=O)O)n1**

CC(C)(C)c1cc(C(=O)[O-])cc(C(=O)O)n1: O | 327.1
CC(C)(C)c1cc(C(=O)O)cc(C(=O)[O-])n1: O | 339.3

**COC(=O)c1cccc(C(=O)CCO)c1**

COC(=O)c1cccc(C(=O)[CH-]CO)c1: C | 348.9
COC(=O)c1cccc(C(=O)CC[O-])c1: O | 361.9

**CC(=O)OCC(=O)C(=O)Cc1ccc(F)cc1**

CC(=O)OCC(=O)C(=O)[CH-]c1ccc(F)cc1: C | 331.3
CC(=O)O[CH-]C(=O)C(=O)Cc1ccc(F)cc1: C | 342.0
[CH2-]C(=O)OCC(=O)C(=O)Cc1ccc(F)cc1: C | 350.4

**O=C(O)C#CN(C(=O)c1nnns1)C(F)F**

O=C([O-])C#CN(C(=O)c1nnns1)C(F)F: O | 317.8

**CC(C)(C)CCCC#N**

CC(C)(C)CC[CH-]C#N: C | 374.3